## Calculated geometry (isolated molecules, Å, at the energy minimum)

### C1CSC[C@H]2CCC[C@H]2C1, C9H16S

26
C1CSC[C@H]2CCC[C@H]2C1
H -2.925 1.223 -1.839
H -0.687 -1.638 -0.178
C 1.076 -0.648 -0.822
C -0.407 -0.619 -0.454
H -3.178 -0.100 -0.700
H -0.651 0.490 -2.293
H -1.474 -0.262 1.386
H 1.445 0.371 -0.982
C -1.249 -0.185 -1.673
H 1.140 -1.138 -1.797
H 2.899 -1.700 -0.421
C -0.864 0.330 0.700
H 3.207 -1.172 1.909
S 1.214 -0.139 2.533
H -1.174 2.178 -0.384
H -2.486 1.807 0.735
H 2.983 0.320 1.007
H 1.520 -2.309 0.478
H 0.894 1.590 0.917
C -2.432 0.589 -1.103
C 2.483 -0.594 1.335
C 0.219 0.992 1.533
C -1.779 1.366 0.032
H -0.246 1.674 2.246
H -1.534 -1.030 -2.299
C 2.007 -1.395 0.133

Rotational constants (GHz): 2.030, 0.855, 0.651

### C1CSC[C@H]2CCC[C@@H]2C1, C9H16S

26
C1CSC[C@H]2CCC[C@@H]2C1
H 1.267 0.125 -2.296
H -1.967 -0.600 1.532
H 0.587 -0.471 1.631
C -0.639 -0.028 -0.047
C -1.477 1.514 1.654
H 0.533 1.766 2.535
H -0.654 0.689 -0.879
C 0.108 -1.670 -1.909
H -1.819 1.445 2.685
C 0.061 1.622 1.564
C -1.843 0.250 0.857
H -1.653 -1.800 -0.715
C -0.624 -1.458 -0.584
H -0.537 -1.356 -2.735
C 0.529 0.328 0.884
S 2.531 -0.969 -0.626
C 1.433 -0.927 -2.063
H -1.949 2.395 1.222
C 1.897 0.482 0.247
H 2.642 0.706 1.012
H -2.770 0.352 0.293
H -0.182 -2.100 0.181
H 2.000 -1.349 -2.892
H 0.345 2.473 0.941
H 1.895 1.319 -0.457
H 0.282 -2.739 -2.039

Rotational constants (GHz): 1.948, 0.883, 0.663

### O=C(O)C1=CCCC1, C6H8O2

16
O=C(O)C1=CCCC1
H 1.377 -0.806 -1.445
H 1.872 -3.001 1.277
C -0.123 0.923 -1.524
H -0.855 0.544 -2.243
O 0.240 -1.809 2.285
C 0.677 -1.578 1.184
H -1.844 -0.062 0.738
H -1.773 1.999 -0.536
H -0.738 0.818 1.774
H -0.166 2.372 0.074
C -0.802 1.569 -0.301
O 1.656 -2.324 0.625
C 0.629 -0.229 -0.922
C -0.882 0.455 0.758
C 0.211 -0.484 0.323
H 0.523 1.613 -2.065

Rotational constants (GHz): 4.570, 1.467, 1.140

### Cc1ncccc1-c1cccs1, C10H9NS

21
Cc1ncccc1-c1cccs1
C -0.617 1.498 -2.536
C -0.566 -2.579 1.912
H -0.341 -4.486 0.837
H 0.193 3.490 -2.507
S -0.062 -2.530 -0.586
H 2.094 2.111 1.203
C -0.721 0.327 -1.804
H -1.074 1.594 -3.509
N 0.678 2.489 -0.783
H 0.623 1.652 2.051
H -1.276 -0.518 -2.191
H -0.770 -2.932 2.911
C -0.495 -1.207 1.552
H 1.717 0.393 1.487
C -0.351 -3.410 0.850
C -0.122 0.236 -0.547
C 1.302 1.370 1.245
C 0.088 2.553 -1.976
H -0.655 -0.396 2.244
C 0.587 1.358 -0.074
C -0.232 -1.013 0.219

Rotational constants (GHz): 1.835, 0.581, 0.468

### C=Cc1cc(CN)on1, C6H8N2O

17
C=Cc1cc(CN)on1
H 3.402 0.663 0.626
N 3.080 1.192 -0.174
H 1.792 2.383 0.936
N -0.155 -1.020 1.515
C 0.701 0.670 0.338
H 1.421 2.301 -0.776
C 1.740 1.710 0.080
C -2.916 -1.519 -0.778
C -2.086 -1.645 0.259
H -0.805 0.672 -1.239
H -3.773 -2.166 -0.884
H 3.062 0.551 -0.956
C -0.407 0.267 -0.327
H -2.759 -0.773 -1.544
O 0.870 -0.082 1.443
H -2.255 -2.398 1.017
C -0.912 -0.807 0.463

Rotational constants (GHz): 4.733, 0.904, 0.800